## Geometry and vibrations, calculated (isolated molecules, Å, at the energy minimum)

### N[SiH2]OCC(=O)O, C2H7NO3Si

14
N[SiH2]OCC(=O)O C2H7NO3Si
H -1.4651 1.9278 0.3209
O 0.3916 1.2236 -0.1005
Si 1.4798 0.1029 -0.6493
H 1.6023 -1.5364 1.0575
C -0.9886 1.1039 -0.2089
N 2.1750 -0.9298 0.4969
H -1.3295 1.1469 -1.2491
H 3.0413 -0.6913 0.9450
C -1.5057 -0.1939 0.3662
H -3.1050 -1.0638 0.7788
H 0.7709 -0.6555 -1.6971
O -0.8182 -1.1235 0.6983
O -2.8457 -0.1987 0.4377
H 2.5969 0.8878 -1.1963

Vibrational wavenumbers, cm⁻¹: 64, 90, 124, 182, 232, 291, 320, 434, 458, 502, 595, 643, 665, 753, 814, 880, 896, 912, 960, 982, 1040, 1164, 1227, 1292, 1337, 1443, 1488, 1582, 1824, 2249, 2278, 3018, 3098, 3601, 3705, 3775
Zero-point energy: 64.2 kcal/mol
Entropy at 298.15 K (vibrations below 60 cm^-1 counted as 60): 381.9 J/(mol K)
Rotational constants (GHz): 4.495, 1.392, 1.132

### COC(=O)[C@H]1CO[C@H](C(=O)Oc2cncnn2)C1, C10H11N3O5

29
COC(=O)[C@H]1CO[C@H](C(=O)Oc2cncnn2)C1 C10H11N3O5
C 0.4985 0.8062 1.1168
O -2.1413 -0.1729 3.4991
C 3.3153 -1.3906 -4.5602
H 0.5589 0.2688 -4.2144
C -1.0535 -0.9468 0.8354
N 2.2557 -0.6607 -4.9473
H -3.8931 0.9391 3.5666
O -1.3422 0.0113 -0.1768
N 2.7665 -1.4366 -2.3475
N 3.6014 -1.7918 -3.3326
H -2.7571 1.2389 4.8923
C 1.4353 -0.3174 -3.9773
H 4.0145 -1.6908 -5.3265
C -0.3232 0.9960 -0.1775
H 0.1756 -0.7614 2.6217
O -1.6072 1.8326 2.6423
H 1.4476 0.3167 0.9042
H -0.3657 -1.7080 0.4602
O 1.0082 1.7677 -2.0386
C -1.4237 0.6445 2.7163
O 0.8626 -0.4529 -1.6265
C 1.7163 -0.7215 -2.6663
H -3.6525 -0.3053 4.8257
H -0.7899 1.9770 -0.2224
C 0.5666 0.8639 -1.3911
C -0.3851 -0.1280 1.9369
H -1.9899 -1.4093 1.1328
C -3.1799 0.4768 4.2437
H 0.6813 1.7546 1.6111

Vibrational wavenumbers, cm⁻¹: 23, 28, 33, 42, 57, 81, 110, 138, 156, 172, 214, 223, 254, 328, 350, 393, 398, 419, 482, 522, 539, 615, 631, 662, 723, 744, 754, 775, 833, 853, 877, 882, 931, 940, 955, 968, 979, 993, 1035, 1047, 1073, 1102, 1109, 1139, 1167, 1186, 1212, 1214, 1217, 1225, 1246, 1259, 1269, 1304, 1310, 1343, 1360, 1385, 1407, 1410, 1441, 1481, 1486, 1497, 1508, 1529, 1574, 1606, 1794, 1825, 3041, 3068, 3081, 3108, 3116, 3140, 3151, 3158, 3184, 3204, 3218
Zero-point energy: 137.7 kcal/mol
Entropy at 298.15 K (vibrations below 60 cm^-1 counted as 60): 545.5 J/(mol K)
Rotational constants (GHz): 1.537, 0.171, 0.164

### COC(=O)[C@H]1CO[C@@H](C(=O)Oc2cncnn2)C1, C10H11N3O5

29
COC(=O)[C@H]1CO[C@@H](C(=O)Oc2cncnn2)C1 C10H11N3O5
H -1.7484 0.4255 3.5649
H -0.5281 3.0242 -1.5139
O -1.1129 0.2613 1.0386
O 1.9342 2.0589 -0.9093
O 1.5408 -0.6304 -0.4147
C 0.8703 1.4078 -1.5494
C 0.0013 2.3302 0.4643
H 1.9500 1.5303 1.0900
C -0.6490 -4.5691 -1.5666
H -0.8187 -1.8758 0.2290
O -0.2545 1.5497 2.6599
C -0.6480 -2.5422 -0.6054
N -0.0023 -2.8251 -2.8857
N -0.2393 -4.1371 -2.7473
O -0.0121 -0.7154 -2.0608
H -0.1845 -0.3925 3.3914
H 1.9835 3.2681 0.7273
C 0.8774 -0.0796 -1.2420
H -0.3654 0.9323 4.5755
C -0.2011 -2.0604 -1.8428
C -0.6705 0.5550 3.6072
H 0.9801 1.5343 -2.6244
N -0.8754 -3.8320 -0.4658
C -0.5310 1.2607 1.3859
C 1.5545 2.3118 0.4419
C -0.3865 2.0803 -0.9936
H -1.2818 1.4730 -1.0904
H -0.8222 -5.6326 -1.4925
H -0.3607 3.2889 0.8288

Vibrational wavenumbers, cm⁻¹: 18, 37, 57, 64, 80, 107, 122, 149, 162, 167, 220, 251, 272, 309, 344, 366, 396, 416, 423, 517, 592, 629, 642, 667, 690, 729, 772, 781, 838, 850, 864, 883, 943, 954, 966, 980, 1006, 1009, 1040, 1043, 1075, 1097, 1106, 1152, 1167, 1185, 1191, 1210, 1217, 1218, 1232, 1248, 1260, 1298, 1302, 1330, 1383, 1390, 1409, 1413, 1440, 1482, 1487, 1498, 1508, 1530, 1575, 1607, 1782, 1832, 3067, 3069, 3091, 3104, 3113, 3133, 3154, 3156, 3187, 3207, 3215
Zero-point energy: 137.9 kcal/mol
Entropy at 298.15 K (vibrations below 60 cm^-1 counted as 60): 537.9 J/(mol K)
Rotational constants (GHz): 0.749, 0.288, 0.229

### C=CC[C@H]1N[C@H]1C#N, C6H8N2

16
C=CC[C@H]1N[C@H]1C#N C6H8N2
N -0.5444 -0.6708 -2.1451
C 0.6433 0.5462 1.2777
H 1.4674 1.9025 2.6619
H 1.8135 -0.2776 -0.3060
N -2.4070 -1.9374 0.5996
H -0.2732 -1.6255 -1.9296
H -0.3223 0.5188 1.7707
C 1.6164 1.3081 1.7726
H 0.0849 1.2230 -1.3925
C -0.1147 0.2117 -1.0627
H 2.5903 1.3501 1.3024
H -2.2853 0.4576 -1.5305
C 0.7793 -0.2905 0.0417
C -1.5374 -0.2203 -1.1482
H 0.5170 -1.3278 0.2662
C -2.0279 -1.1685 -0.1782

Vibrational wavenumbers, cm⁻¹: 57, 81, 154, 179, 246, 340, 411, 448, 563, 586, 655, 803, 813, 918, 944, 947, 957, 1008, 1022, 1051, 1137, 1160, 1200, 1214, 1272, 1293, 1320, 1337, 1391, 1441, 1460, 1488, 1696, 2288, 3032, 3086, 3144, 3156, 3163, 3194, 3239, 3496
Zero-point energy: 82.0 kcal/mol
Entropy at 298.15 K (vibrations below 60 cm^-1 counted as 60): 373.7 J/(mol K)
Rotational constants (GHz): 3.329, 1.409, 1.093

### CS(=O)(=O)NC(=O)NCC#N, C4H7N3O3S

18
CS(=O)(=O)NC(=O)NCC#N C4H7N3O3S
O 1.1063 -1.7398 0.9204
H -0.7124 -0.9697 0.8413
O -1.3187 0.3559 -1.9560
N -1.6315 2.5407 1.7965
H 2.6132 0.9862 -0.6494
H 1.3911 1.0170 0.6647
O 2.7292 -1.7767 -0.9645
H -2.9911 0.5732 -0.2773
C -1.9942 1.5791 1.2681
N 0.4811 -0.8802 -1.3216
N -1.2511 -0.4349 0.1764
C -2.3964 0.3289 0.5995
H 3.0155 0.3438 0.9689
C 2.2295 0.4777 0.2299
H 0.7981 -0.7502 -2.2717
S 1.6941 -1.1347 -0.2337
C -0.7593 -0.2569 -1.0744
H -3.0035 -0.2592 1.2832

Vibrational wavenumbers, cm⁻¹: 19, 33, 65, 96, 175, 231, 240, 270, 314, 318, 340, 368, 397, 521, 546, 564, 576, 603, 702, 771, 781, 859, 915, 950, 988, 990, 1066, 1165, 1185, 1280, 1314, 1364, 1369, 1390, 1433, 1462, 1469, 1471, 1589, 1788, 2296, 3061, 3092, 3147, 3165, 3178, 3566, 3593
Zero-point energy: 81.6 kcal/mol
Entropy at 298.15 K (vibrations below 60 cm^-1 counted as 60): 446.8 J/(mol K)
Rotational constants (GHz): 1.711, 0.619, 0.546

### CN(C)CC(=O)OCCc1ccccc1, C12H17NO2

32
CN(C)CC(=O)OCCc1ccccc1 C12H17NO2
H -0.5500 -3.5299 1.9450
C -0.5794 1.1039 2.4285
C -0.6013 -1.4025 2.2049
O -0.4232 1.7304 0.1454
H 1.1392 -1.3847 -2.2617
H -1.8945 2.4824 1.3861
H 1.0656 2.1658 -1.7163
H -1.2765 1.0182 3.2640
C 0.8223 -0.4803 -1.7441
C 0.1368 1.8051 -2.1550
H -1.0642 0.7211 -4.2253
N 0.3724 0.4895 -2.7287
C -0.7634 -0.0156 -3.4825
C 0.0238 -2.6138 1.9340
C 1.3859 -2.6471 1.6526
H 0.0473 -0.7591 -1.0151
H 0.1462 1.8762 2.6852
H 3.1744 -1.4817 1.4310
H -1.6621 -1.3833 2.4238
O -2.1333 1.7842 -1.3137
H 2.0523 0.6670 1.9014
C 0.1204 -0.2086 2.1973
C -1.3673 1.5450 1.2108
C -0.9481 1.7998 -1.0913
C 1.4841 -0.2540 1.9177
H -1.6342 -0.2432 -2.8550
H -0.1779 2.4790 -2.9499
H -0.4596 -0.9257 -3.9980
H -2.0954 0.7929 0.9103
H 1.8741 -3.5879 1.4416
H 1.6701 -0.0791 -1.1916
C 2.1153 -1.4641 1.6484

Vibrational wavenumbers, cm⁻¹: 18, 28, 36, 52, 86, 118, 166, 173, 224, 257, 262, 275, 339, 362, 382, 410, 414, 428, 464, 500, 579, 617, 629, 710, 763, 779, 794, 842, 858, 860, 922, 957, 983, 987, 998, 1005, 1020, 1044, 1051, 1069, 1075, 1085, 1116, 1126, 1161, 1173, 1191, 1199, 1226, 1235, 1268, 1282, 1315, 1334, 1359, 1359, 1373, 1379, 1413, 1447, 1466, 1481, 1483, 1484, 1490, 1499, 1508, 1516, 1523, 1535, 1634, 1655, 1784, 2958, 2982, 3048, 3063, 3067, 3076, 3078, 3097, 3118, 3123, 3127, 3130, 3164, 3174, 3186, 3194, 3207
Zero-point energy: 172.2 kcal/mol
Entropy at 298.15 K (vibrations below 60 cm^-1 counted as 60): 512.8 J/(mol K)
Rotational constants (GHz): 0.873, 0.429, 0.344